Calculated bond strengths (isolated molecules, 298.15 K, ±0.5 kcal/mol)

CCCCN:

bond: radicals formed, bond dissociation enthalpy (kcal/mol)
C-H: [CH2]CCCN + [H], 101.5
N-H: CCCC[NH] + [H], 99.3
C-H: CC[CH]CN + [H], 99.1
C-H: C[CH]CCN + [H], 98.3
C-H: CCC[CH]N + [H], 92.0
C-C: [CH3] + [CH2]CCN, 89.2
C-C: [CH2]C + [CH2]CN, 88.6
C-N: [CH2]CCC + [NH2], 85.2
C-C: [CH2]CC + [CH2]N, 81.7

CC(C)CNc1cccc(S(C)(=O)=O)c1:

C-H: CC(C)CNc1cc[c]c(S(C)(=O)=O)c1 + [H], 115.5
C-H: CC(C)CNc1[c]c(S(C)(=O)=O)ccc1 + [H], 114.0
C-H: CC(C)CNc1[c]ccc(S(C)(=O)=O)c1 + [H], 113.0
C-H: CC(C)CNc1c[c]cc(S(C)(=O)=O)c1 + [H], 112.7
C-H: [CH2]S(=O)(=O)c1cccc(NCC(C)C)c1 + [H], 104.2
C-N: CC(C)C[NH] + CS(=O)(=O)c1c[c]ccc1, 102.2
C-H: [CH2]C(C)CNc1cccc(S(C)(=O)=O)c1 + [H], 102.2
C-H: C[C](C)CNc1cccc(S(C)(=O)=O)c1 + [H], 97.0
C-H: CC(C)[CH]Nc1cccc(S(C)(=O)=O)c1 + [H], 92.1
N-H: CC(C)C[N]c1cccc(S(C)(=O)=O)c1 + [H], 89.8
C-C: [CH3] + C[CH]CNc1cccc(S(C)(=O)=O)c1, 89.1
C-S: CC(C)CNc1c[c]ccc1 + C[S](=O)=O, 84.1
C-C: C[CH]C + [CH2]Nc1cccc(S(C)(=O)=O)c1, 80.3
C-N: [CH2]C(C)C + CS(=O)(=O)c1cccc([NH])c1, 76.2
C-S: CC(C)CNc1cccc([S](=O)=O)c1 + [CH3], 71.6

CC(=O)OCC(CC=O)C(C)=O:

C-O: C[C]=O + CC(=O)C(C[O])CC=O, 100.0
C-H: [CH2]C(=O)OCC(CC=O)C(C)=O + [H], 98.5
C-H: CC(=O)O[CH]C(CC=O)C(C)=O + [H], 97.7
C-H: [CH2]C(=O)C(CC=O)COC(C)=O + [H], 96.9
C-C: [CH3] + CC(=O)C(CC=O)CO[C]=O, 94.9
C-H: CC(=O)OCC([CH]C=O)C(C)=O + [H], 92.3
C-H: CC(=O)OC[C](CC=O)C(C)=O + [H], 91.4
C-H: CC(=O)OCC(C[C]=O)C(C)=O + [H], 90.2
C-O: CC([O])=O + [CH2]C(CC=O)C(C)=O, 88.6
C-C: CC(=O)OCC([C]=O)CC=O + [CH3], 86.4
C-C: [CH2]C(COC(C)=O)C(C)=O + [CH]=O, 85.3
C-C: CC(=O)OC[CH]CC=O + C[C]=O, 83.5
C-C: [CH2]OC(C)=O + CC(=O)[CH]CC=O, 82.0
C-C: CC(=O)[CH]COC(C)=O + [CH2]C=O, 77.2

C=CN1CCC(CO)CC1=O:

C-H: [CH]=CN1CCC(CO)CC1=O + [H], 112.2
C-H: C=[C]N1CCC(CO)CC1=O + [H], 112.1
C-N: [CH]=C + O=C1CC(CO)CC[N]1, 107.9
O-H: C=CN1CCC(C[O])CC1=O + [H], 105.1
C-H: C=CN1C[CH]C(CO)CC1=O + [H], 100.2
C-H: C=CN1CC[C](CO)CC1=O + [H], 98.4
C-H: C=CN1CCC([CH]O)CC1=O + [H], 95.2
C-O: [CH2]C1CCN(C=C)C(=O)C1 + [OH], 94.7
C-H: C=CN1CCC(CO)[CH]C1=O + [H], 93.9
C-H: C=CN1[CH]CC(CO)CC1=O + [H], 93.2
C-C: C=CN1CC[CH]CC1=O + [CH2]O, 86.6